Bonds broken and formed (calculated, gas phase, 298.15 K, bond dissociation enthalpies in kJ/mol, ±2 kJ/mol)

O=C(O)c1cccc(NCBr)c1 + chloromethane, CCl -> acetic acid, CC(=O)O + Clc1cccc(NCBr)c1; broken C-C in O=C(O)c1cccc(NCBr)c1 448, C-Cl in chloromethane, CCl 350; formed C-C in acetic acid, CC(=O)O 392, C-Cl in Clc1cccc(NCBr)c1 405; ΔH 798 - 797 = 1 kJ/mol